**Calculated bond strengths of CC(C)(C)c1coc(C(=O)O)n1 (isolated molecules, 298.15 K, from a machine-learned potential, ±2 kJ/mol)**

bond: radicals formed | bond dissociation enthalpy (kJ/mol)
C-C: [CH3] + C[C](C)c1coc(C(=O)O)n1 | 325.1
C-H: [CH2]C(C)(C)c1coc(C(=O)O)n1 + [H] | 430.7
C-C: CC(C)(C)c1co[c]n1 + O=[C]O | 453.4
C-O: CC(C)(C)c1coc([C]=O)n1 + [OH] | 460.3
C-C: C[C](C)C + O=C(O)c1n[c]co1 | 460.9
O-H: CC(C)(C)c1coc(C([O])=O)n1 + [H] | 466.9
C-H: CC(C)(C)c1[c]oc(C(=O)O)n1 + [H] | 509.3